Calculated geometry (isolated molecules, Å, at the energy minimum)

14
C6H6O2
C 1.19 2.57 1.57
H -1.50 -2.17 -2.96
O -1.30 -3.27 -1.26
H 1.13 3.33 0.80
H -1.10 -1.37 0.72
C -1.21 -2.25 -1.90
C 0.26 0.25 0.65
O -0.62 0.02 -2.02
H 0.62 2.90 2.43
H 0.51 -1.81 0.22
H 2.24 2.47 1.87
C 0.68 1.30 1.07
C -0.24 -1.02 0.14
C -0.67 -0.95 -1.31
SMILES: CC#CCC(=O)C=O

50
C14H28F3N3OS
C -1.64 -2.02 3.81
H 2.60 0.69 0.77
H -2.70 -1.27 -2.15
C 1.35 -3.13 0.99
H -1.83 -1.79 1.44
C 0.06 -0.26 -0.34
H -0.04 2.07 0.81
H 0.21 4.80 -0.04
H -2.63 -1.61 -0.44
H 2.51 -0.52 -0.49
N 0.98 0.87 -0.61
H 1.50 3.93 -1.96
H 4.38 1.02 -0.88
H -0.43 -3.85 1.90
H 1.00 2.37 -2.67
C 0.59 2.16 -0.08
N -2.15 0.85 -0.54
H -0.72 0.31 1.59
C -0.76 -1.80 1.63
H 3.28 2.39 -0.98
H -1.25 3.92 0.46
C 2.37 0.54 -0.29
H -0.18 -2.44 -2.01
C -1.17 -2.68 -1.61
C 0.64 3.29 -2.21
N -0.16 2.96 -1.04
F -2.62 -1.12 3.63
H 1.81 -2.71 1.89
H 1.70 -4.15 0.86
S -1.05 -3.88 -0.26
H -1.66 -3.28 -2.38
H 1.69 -2.55 0.13
F -2.19 -3.22 3.55
O -0.56 -1.77 3.08
C 3.37 1.32 -1.14
C -0.12 -0.50 1.17
H 3.20 1.12 -2.19
H 0.87 -0.46 1.64
H 1.50 2.70 0.22
C -0.62 4.18 -0.39
H -3.08 0.71 -0.90
F -1.30 -2.00 5.09
C -1.23 -0.12 -1.14
H -1.21 4.77 -1.09
C -2.01 -1.43 -1.32
H 0.02 3.82 -2.93
H -0.90 0.20 -2.14
H 0.58 -1.11 -0.76
C -0.17 -3.12 1.13
H -1.85 1.78 -0.82
SMILES: CCN(CN(C)C)[C@H]1C[C@H](OC(F)(F)F)[C@H](C)SCC[C@H]1N

50
C14H28F3N3OS
H 1.08 -1.58 -1.61
C -0.31 0.66 -2.53
H -2.48 -2.40 -2.52
C -1.57 -1.93 -0.69
H 0.52 1.76 2.55
H 0.90 -1.72 0.71
H 0.98 3.83 1.38
C 0.87 3.19 0.49
H -2.43 -2.35 -0.16
C 0.57 -0.77 0.29
H 2.51 1.66 3.15
N 1.05 0.28 1.22
H -1.30 -1.06 1.23
H -3.81 -0.39 -2.80
H 2.32 -1.16 1.99
N -0.22 2.24 0.64
H -3.02 0.42 -1.45
F -2.01 -4.70 -0.38
H 0.70 3.82 -0.38
H 3.04 0.05 -0.22
H -0.86 0.82 2.00
C 2.92 0.71 2.80
H 3.48 0.27 3.63
C -3.32 -0.55 -1.85
C 0.09 1.27 1.67
F -0.81 -3.81 1.15
C -0.83 -4.10 -0.16
C 1.08 0.52 -1.93
H -1.67 3.68 0.18
N 2.76 -0.81 -0.69
H 1.31 1.43 -1.37
H 1.80 0.46 -2.75
H -1.02 1.04 -1.79
H -1.38 3.50 1.92
H -1.39 0.11 -0.06
H 1.80 2.64 0.35
S -0.96 -0.86 -3.27
H -2.28 2.25 1.03
H 3.61 0.92 1.99
H 3.31 -0.89 -1.53
C -0.96 -0.85 0.22
C 1.34 -0.69 -1.04
H -0.29 1.39 -3.34
C 1.83 -0.25 2.34
O -0.65 -3.02 -0.92
H 1.19 -0.53 3.18
F 0.13 -4.97 -0.41
C -1.45 2.95 0.97
H -4.04 -0.99 -1.15
C -2.13 -1.48 -2.04
SMILES: CCN(CN(C)C)[C@H]1C[C@H](OC(F)(F)F)[C@@H](C)SCC[C@H]1N

50
C14H28F3N3OS
C -1.62 -0.60 1.78
H 0.99 2.14 -4.09
H 1.98 -0.56 -3.04
H 1.44 -2.21 -1.71
H -1.12 -2.25 -0.09
H -1.52 -1.69 1.76
C 1.66 1.28 -4.11
H -2.46 -0.33 1.13
H -3.38 -1.71 3.44
C -0.00 -0.42 -0.03
H -1.56 1.93 -0.35
C 2.99 2.78 -1.22
C -0.98 -0.67 4.09
H -1.44 3.24 0.82
H 1.54 0.78 -5.07
H -2.53 1.89 1.13
S -0.39 -0.22 -3.24
C -0.42 -1.98 -2.78
H -3.53 -0.28 4.47
H -4.01 -0.19 2.77
C -1.55 2.16 0.72
O 2.87 1.52 -1.60
H -0.51 1.69 2.52
H 2.68 1.65 -4.03
H 0.33 -3.53 -1.55
H -1.48 -2.19 -2.64
H -0.97 -1.77 4.12
H 0.61 -3.55 0.90
H 2.09 -0.77 -0.52
H 1.82 0.62 0.46
F 4.27 3.11 -1.26
C -0.07 -1.95 -0.20
H 0.01 -0.32 3.82
C 1.41 0.07 -0.38
F 2.33 3.64 -2.01
H -0.72 -0.01 -0.75
H 0.53 1.86 1.13
N 0.81 -2.56 0.79
H -0.09 -2.55 -3.65
C -0.42 1.46 1.46
F 2.54 3.01 0.02
C -3.29 -0.62 3.47
N -0.36 -0.01 1.34
N -1.95 -0.17 3.12
C 0.38 -2.44 -1.57
H -1.24 -0.30 5.08
H 0.81 1.81 -1.53
H 0.68 -2.12 1.69
C 1.33 0.32 -2.98
C 1.51 0.98 -1.60
SMILES: CCN(CN(C)C)[C@H]1C[C@@H](OC(F)(F)F)[C@H](C)SCC[C@H]1N

24
C7H13NO2S
H 2.78 -2.73 -2.21
O -2.72 0.88 -0.22
O 0.87 1.07 1.61
S 0.71 -1.61 -2.08
H -0.58 -2.52 -0.30
C -2.72 2.13 -0.90
C 0.31 0.42 0.57
H 1.69 -3.57 -1.09
H 0.34 2.29 -0.42
C -0.30 1.41 -0.39
C -1.68 1.81 0.06
H 2.52 -2.08 -0.58
C 2.05 -2.60 -1.41
H 0.65 -0.42 3.04
N 0.33 -0.85 0.51
H -1.74 2.25 1.05
C -0.33 -1.50 -0.60
C 1.42 0.24 2.63
H 2.22 -0.38 2.23
H -1.25 -1.01 -0.92
H 1.79 0.92 3.39
H -3.53 2.80 -0.62
H -2.50 2.07 -1.96
H -0.35 0.98 -1.39
SMILES: CO/C(C[C@H]1CO1)=N/CSC

24
C7H13NO2S
O 1.80 0.95 0.30
H 1.70 -2.87 -1.23
C 0.97 1.57 1.29
C 1.72 0.35 1.61
C -0.96 0.34 0.29
H 1.37 2.51 1.66
H 0.47 1.73 -1.49
C -0.55 1.51 -1.77
H 1.19 -0.59 1.65
H -0.59 1.23 -2.82
H -1.97 -1.73 -0.79
H 2.63 0.44 2.19
H -1.19 2.38 -1.62
N -1.25 -0.71 0.94
H -1.03 1.54 2.01
S -0.22 -3.08 0.12
H -2.36 -2.45 0.78
O -1.05 0.38 -1.07
H 0.30 -2.13 -2.03
C -0.52 1.56 1.04
C 0.82 -2.24 -1.08
H 1.14 -1.26 -0.73
C -1.60 -1.92 0.22
H -0.80 2.47 0.53
SMILES: CO/C(C[C@H]1CO1)=N\CSC